Computed bond strengths (isolated molecules, 298.15 K, ±0.02 eV)

CSC1CC(C(C)=O)OC1=O:

bond,radicals formed,bond dissociation enthalpy (eV)
C-S,C[S] + CC(=O)C1C[CH]C(=O)O1,2.925
C-S,[CH3] + CC(=O)C1CC([S])C(=O)O1,3.283
C-C,CSC1C[CH]OC1=O + C[C]=O,3.511
C-H,CS[C]1CC(C(C)=O)OC1=O + [H],3.662
C-H,CSC1C[C](C(C)=O)OC1=O + [H],3.709
C-C,CSC1CC([C]=O)OC1=O + [CH3],3.771
C-H,[CH2]SC1CC(C(C)=O)OC1=O + [H],4.131
C-H,[CH2]C(=O)C1CC(SC)C(=O)O1 + [H],4.198
C-H,CSC1[CH]C(C(C)=O)OC1=O + [H],4.230

CSC1CC(C(C)C)OC1=O:

bond,radicals formed,bond dissociation enthalpy (eV)
C-S,C[S] + CC(C)C1C[CH]C(=O)O1,2.955
C-S,[CH3] + CC(C)C1CC([S])C(=O)O1,3.312
C-H,CS[C]1CC(C(C)C)OC1=O + [H],3.693
C-C,CSC1C[CH]OC1=O + C[CH]C,3.871
C-C,C[CH]C1CC(SC)C(=O)O1 + [CH3],3.890
C-H,[CH2]SC1CC(C(C)C)OC1=O + [H],4.124
C-H,CSC1C[C](C(C)C)OC1=O + [H],4.217
C-H,CSC1CC([C](C)C)OC1=O + [H],4.246
C-H,CSC1[CH]C(C(C)C)OC1=O + [H],4.293
C-H,[CH2]C(C)C1CC(SC)C(=O)O1 + [H],4.429

CSC1CC(C(N)=O)C(=O)O1:

bond,radicals formed,bond dissociation enthalpy (eV)
C-S,C[S] + NC(=O)C1C[CH]OC1=O,3.167
C-S,[CH3] + NC(=O)C1CC([S])OC1=O,3.321
C-C,CSC1C[CH]C(=O)O1 + N[C]=O,3.654
C-H,CSC1C[C](C(N)=O)C(=O)O1 + [H],3.901
C-H,CS[C]1CC(C(N)=O)C(=O)O1 + [H],4.088
C-H,[CH2]SC1CC(C(N)=O)C(=O)O1 + [H],4.147
C-H,CSC1[CH]C(C(N)=O)C(=O)O1 + [H],4.329
C-N,CSC1CC([C]=O)C(=O)O1 + [NH2],4.540
N-H,CSC1CC(C([NH])=O)C(=O)O1 + [H],4.986

CSC1CC(C(N)=O)OC1=O:

bond,radicals formed,bond dissociation enthalpy (eV)
C-S,C[S] + NC(=O)C1C[CH]C(=O)O1,2.913
C-S,[CH3] + NC(=O)C1CC([S])C(=O)O1,3.323
C-H,CS[C]1CC(C(N)=O)OC1=O + [H],3.653
C-C,CSC1C[CH]OC1=O + N[C]=O,3.770
C-H,CSC1C[C](C(N)=O)OC1=O + [H],3.937
C-H,[CH2]SC1CC(C(N)=O)OC1=O + [H],4.195
C-H,CSC1[CH]C(C(N)=O)OC1=O + [H],4.291
C-N,CSC1CC([C]=O)OC1=O + [NH2],4.479
N-H,CSC1CC(C([NH])=O)OC1=O + [H],5.071